# Electron affinities of radicals, computed (gas phase, 298.15 K, from a machine-learned potential, ±0.5 kcal/mol)

radical                anion                   electron affinity (kcal/mol)
N#Cc1csc([NH])n1       N#Cc1csc([NH-])n1       64.3
N#Cc1nc(C([NH])=O)cs1  N#Cc1nc(C([NH-])=O)cs1  80.9